Computed reaction thermochemistry (gas phase, 298.15 K, machine-learned potential, ±0.9 kcal/mol)

reaction	heat of reaction (kcal/mol)	Gibbs energy of reaction (kcal/mol)
Cc1ccc(C=C=CCc2ccco2)cc1 + Br → Cc1ccc(C=C(Br)CCc2ccco2)cc1	-27.7	-16.0
Cc1ccc(CC=C=COC(F)(F)F)cc1 + O[N+](=O)[O-] → Cc1ccc(CC=C=COC(F)(F)F)c([N+](=O)[O-])c1 + O	-29.2	-27.1
Clc1ccc(C=C=CCC2CC2)cc1 + O[N+](=O)[O-] → O=[N+]([O-])c1cc(Cl)ccc1C=C=CCC1CC1 + O	-25.3	-23.6
FC(F)(F)C=C=CCc1ccncc1 + BrBr → FC(F)(F)C=C(Br)C(Br)Cc1ccncc1	-35.4	-23.0